## Conformers (computed, gas phase, atoms numbered as in the SMILES, hydrogens last, ±0.4 kJ/mol)

### OCC/C(=N/[C@@H]1NCC[C@H]2CSCC[C@H]21)c1conn1

conformer	shape	energy above the lowest (kJ/mol)
1	H21-O1-C2-C3 62°; O1-C2-C3-C4 -64°; C2-C3-C4-N5 11°; C4-N5-C6-N7 -86°; C3-C4-C16-C17 -144°; N5 on C6 equatorial; C11 on C10 axial; C14 on C15 equatorial; C9 on C10 equatorial; C6 on C15 axial; hydrogen bond O1-H···N5 2.09 Å	0.00
2	H21-O1-C2-C3 45°; O1-C2-C3-C4 52°; C2-C3-C4-N5 78°; C4-N5-C6-N7 -87°; C3-C4-C16-C17 -150°; N5 on C6 equatorial; C11 on C10 axial; C14 on C15 equatorial; C9 on C10 equatorial; C6 on C15 axial	9.06
3	H21-O1-C2-C3 63°; O1-C2-C3-C4 -65°; C2-C3-C4-N5 9°; C4-N5-C6-N7 -67°; C3-C4-C16-C17 -17°; N5 on C6 equatorial; C11 on C10 axial; C14 on C15 equatorial; C9 on C10 equatorial; C6 on C15 axial; hydrogen bond O1-H···N5 2.09 Å	14.41
4	H21-O1-C2-C3 -74°; O1-C2-C3-C4 -178°; C2-C3-C4-N5 -2°; C4-N5-C6-N7 -158°; C3-C4-C16-C17 -3°	38.45

### C=C[C@@H](CC(=O)O)C[C@@H](C#N)C=C

conformer	shape	energy above the lowest (kJ/mol)
1	C1-C2-C3-C4 123°; C2-C3-C4-C5 -171°; C3-C4-C5-O6 11°; C4-C5-O7-H20 -178°; C2-C3-C8-C9 58°	0.00
2	C1-C2-C3-C4 122°; C2-C3-C4-C5 -58°; C3-C4-C5-O6 119°; C4-C5-O7-H20 179°; C2-C3-C8-C9 60°	0.94
3	C1-C2-C3-C4 -103°; C2-C3-C4-C5 -63°; C3-C4-C5-O6 -13°; C4-C5-O7-H20 178°; C2-C3-C8-C9 66°	3.08
4	C1-C2-C3-C4 112°; C2-C3-C4-C5 -168°; C3-C4-C5-O6 9°; C4-C5-O7-H20 -178°; C2-C3-C8-C9 62°	8.48

### C=C[C@@H](CC(=O)O)C[C@H](C#N)C=C

conformer	shape	energy above the lowest (kJ/mol)
1	C1-C2-C3-C4 118°; C2-C3-C4-C5 69°; C3-C4-C5-O6 78°; C4-C5-O7-H20 179°; C2-C3-C8-C9 -178°	0.00
2	C1-C2-C3-C4 110°; C2-C3-C4-C5 -70°; C3-C4-C5-O6 -29°; C4-C5-O7-H20 178°; C2-C3-C8-C9 58°	0.49
3	C1-C2-C3-C4 -126°; C2-C3-C4-C5 69°; C3-C4-C5-O6 75°; C4-C5-O7-H20 178°; C2-C3-C8-C9 -177°	2.90
4	C1-C2-C3-C4 121°; C2-C3-C4-C5 -158°; C3-C4-C5-O6 -111°; C4-C5-O7-H20 -175°; C2-C3-C8-C9 178°	5.24
5	C1-C2-C3-C4 111°; C2-C3-C4-C5 -64°; C3-C4-C5-O6 -44°; C4-C5-O7-H20 178°; C2-C3-C8-C9 175°	6.36

### CCO[C@@H]1CSC[C@@H]2CCC[C@H]2[C@@H]1C(F)F

conformer	shape	energy above the lowest (kJ/mol)
1	C1-C2-O3-C4 178°; C2-O3-C4-C5 -80°; C12-C13-C14-F15 -59°	0.00
2	C1-C2-O3-C4 -174°; C2-O3-C4-C5 -64°; C12-C13-C14-F15 72°	1.46
3	C1-C2-O3-C4 -84°; C2-O3-C4-C5 -82°; C12-C13-C14-F15 -58°	3.85
4	C1-C2-O3-C4 -82°; C2-O3-C4-C5 -82°; C12-C13-C14-F15 58°	7.72
5	C1-C2-O3-C4 168°; C2-O3-C4-C5 -149°; C12-C13-C14-F15 178°	8.28

### CS[C@@H]1CCC[C@@H](c2ccccc2)C1

conformer	shape	energy above the lowest (kJ/mol)
1	C1-S2-C3-C4 -168°; C6-C7-C8-C9 177°; S2 on C3 equatorial; C8 on C7 axial	0.00
2	C1-S2-C3-C4 -66°; C6-C7-C8-C9 -9°; S2 on C3 equatorial; C8 on C7 axial	0.73
3	C1-S2-C3-C4 64°; C6-C7-C8-C9 128°; S2 on C3 equatorial; C8 on C7 axial	2.75
4	C1-S2-C3-C4 66°; C6-C7-C8-C9 -6°; S2 on C3 equatorial; C8 on C7 axial	3.35

### COc1cscc1Cc1ccccc1

conformer	shape	energy above the lowest (kJ/mol)
1	C1-O2-C3-C4 0°; C6-C7-C8-C9 0°; C7-C8-C9-C10 87°	0.00
2	C1-O2-C3-C4 -1°; C6-C7-C8-C9 101°; C7-C8-C9-C10 100°	2.52
3	C1-O2-C3-C4 0°; C6-C7-C8-C9 95°; C7-C8-C9-C10 -91°	3.00
4	C1-O2-C3-C4 1°; C6-C7-C8-C9 91°; C7-C8-C9-C10 79°	3.28
5	C1-O2-C3-C4 -1°; C6-C7-C8-C9 -89°; C7-C8-C9-C10 106°	3.42